## Calculated enthalpies of isomers (isolated molecules, 298.15 K, ±0.3 kcal/mol)

### C6H12N2O

isomer: ΔH relative to the lowest isomer listed (kcal/mol)
CC/C(CC(N)=O)=N\C: 0.0
C=C[C@@H](CN)CC(N)=O: 3.8
N#CCC[C@@H](CN)CO: 12.8
N#C[C@@H](CCN)CCO: 13.3
C/N=C(/CN)CC(C)=O: 18.6
COC[C@@H](N)CCC#N: 20.2
COC[C@@H](CN)CC#N: 21.7
CN(C)C[C@@H](C#N)CO: 22.7
CN(C)[C@@H](C#N)CCO: 23.0
COCC[C@@H](C#N)CN: 23.3
COC[C@@H](C#N)CCN: 23.7
CO[C@@H](C#N)CN(C)C: 37.5

### C14H23N5

C#C[C@@H]1N[C@H]2N[C@@H](/N=C/C3CC3)N[C@@H]2C[C@@H]1N(C)C: 0.0
C#C[C@@H]1N[C@@H]2N[C@H](/N=C/C3CC3)N[C@@H]2C[C@@H]1N(C)C: 1.5
C#C[C@@H]1N[C@@H]2N[C@H](/N=C\C3CC3)N[C@@H]2C[C@@H]1N(C)C: 2.8
C#C[C@@H]1N[C@@H]2N[C@H](/N=C\C3CC3)N[C@H]2C[C@H]1N(C)C: 2.8